## Conformers, calculated (isolated molecules, atoms numbered as in the SMILES, hydrogens last, ±0.4 kJ/mol)

### C#C[C@@H]1CCC[C@H](CC)C1

conformer: shape, energy above the lowest (kJ/mol)
1: C6-C7-C8-C9 174°; C2 on C3 equatorial; C8 on C7 equatorial, 0.00
2: C6-C7-C8-C9 63°; C2 on C3 equatorial; C8 on C7 equatorial, 0.05
3: C6-C7-C8-C9 -63°; C2 on C3 equatorial; C8 on C7 equatorial, 3.39
4: C6-C7-C8-C9 59°, 24.83
5: C6-C7-C8-C9 179°, 25.54

### C#C[C@@H]1CCC[C@H](CO)C1

1: C6-C7-C8-O9 175°; C7-C8-O9-H22 179°; C2 on C3 equatorial; C8 on C7 equatorial, 0.00
2: C6-C7-C8-O9 174°; C7-C8-O9-H22 69°; C2 on C3 equatorial; C8 on C7 equatorial, 0.25
3: C6-C7-C8-O9 66°; C7-C8-O9-H22 -175°; C2 on C3 axial; C8 on C7 axial, 10.00
4: C6-C7-C8-O9 68°; C7-C8-O9-H22 -75°; C2 on C3 axial; C8 on C7 axial, 12.18
5: C6-C7-C8-O9 -177°; C7-C8-O9-H22 83°, 22.53

### C#C[C@@H]1CCC[C@@H](Cc2ccccc2)C1

1: C6-C7-C8-C9 -63°; C7-C8-C9-C10 106°; C2 on C3 axial; C8 on C7 equatorial, 0.00
2: C6-C7-C8-C9 -174°; C7-C8-C9-C10 71°; C2 on C3 axial; C8 on C7 equatorial, 0.19
3: C6-C7-C8-C9 64°; C7-C8-C9-C10 91°; C2 on C3 axial; C8 on C7 equatorial, 2.51
4: C6-C7-C8-C9 -173°; C7-C8-C9-C10 74°; C2 on C3 equatorial; C8 on C7 axial, 5.61
5: C6-C7-C8-C9 -64°; C7-C8-C9-C10 105°; C2 on C3 equatorial; C8 on C7 axial, 5.82